## Geometry, calculated (gas phase, Å, at the energy minimum)

39
C15H17FN4OS
C -0.095 2.297 1.985
C -0.410 3.119 0.916
H 0.230 0.322 -2.830
C 2.068 1.242 -2.104
C -1.072 -2.307 0.094
H -1.249 1.867 3.702
S 1.334 1.372 2.363
C 1.004 0.109 -0.128
H -1.052 -2.836 2.139
C 0.952 -1.223 -0.933
H 1.626 0.018 -3.858
H 0.196 3.354 0.061
C -0.407 -2.309 1.435
C 1.048 -0.159 1.382
H -2.806 -2.177 -3.224
N -2.987 -2.779 -1.267
C -1.695 3.579 1.235
H 3.049 1.390 -2.552
H 3.105 0.233 -0.501
N -1.073 -1.720 -2.218
C -0.456 -1.768 -1.038
H 0.103 0.691 -0.346
C -2.352 -2.809 -0.093
H 0.024 -0.972 3.056
C 1.304 0.133 -2.826
H 1.520 2.181 -2.205
N -2.161 3.121 2.377
H 1.556 -1.960 -0.394
H -1.050 -0.296 1.842
C -2.307 -2.223 -2.265
H -2.889 -3.258 0.736
C 2.229 0.874 -0.628
C -0.149 -0.900 1.981
H 0.533 -2.867 1.397
F -2.432 4.399 0.510
H 2.396 1.765 -0.027
O 1.566 -1.115 -2.194
N -1.165 2.333 2.817
H 1.962 -0.723 1.602
SMILES: Fc1cc(S[C@H]2CCc3cncnc3[C@H]3OCCC[C@H]23)[nH]n1

39
C15H17FN4OS
H 0.569 -0.013 -3.973
C 1.518 0.043 0.329
C -1.143 -1.610 0.836
C 1.726 1.286 -2.604
H -2.976 -3.966 -0.396
C -2.190 2.357 1.994
F 3.093 -0.548 -5.214
C 1.503 0.407 -3.649
H 2.244 -1.966 0.722
C 2.783 0.220 -4.185
C 0.136 -2.120 0.581
C 0.280 0.532 -0.420
N 3.730 0.901 -3.574
H -0.038 2.174 1.886
H 1.127 -3.818 -0.287
S 0.658 2.013 -1.434
C -0.895 2.179 1.204
H 1.798 0.777 1.086
H -1.816 0.880 -0.227
H 2.338 0.006 -0.388
C -2.481 1.135 2.846
C -1.236 -0.253 1.470
N 3.058 1.540 -2.599
H 1.380 -1.260 2.064
C 1.373 -1.363 0.977
H -1.729 1.043 3.641
H -2.133 3.239 2.634
O -2.488 -0.055 2.071
N -2.252 -2.254 0.484
H -3.463 1.196 3.308
H -3.018 2.506 1.298
C 0.176 -3.352 -0.053
C -0.949 0.857 0.440
H 3.546 2.157 -1.977
C -2.077 -3.435 -0.114
H -0.758 3.020 0.523
H -0.459 -0.195 2.248
N -0.922 -4.028 -0.403
H -0.011 -0.231 -1.144
SMILES: Fc1cc(S[C@H]2CCc3cncnc3[C@@H]3OCCC[C@H]32)[nH]n1

26
C13H7F3O2S
C 2.857 0.218 -1.769
S 1.667 -0.940 -2.327
F 5.254 1.805 0.217
C -3.082 0.164 1.625
H 3.124 1.619 -3.486
C -1.924 1.698 0.130
H -3.554 2.246 1.397
O 4.298 1.921 -1.792
H -0.040 -2.501 -0.214
F -2.569 -3.195 0.861
H -1.776 2.677 -0.298
C -2.423 -2.260 1.843
C 3.340 1.250 -2.502
C -1.137 0.619 -0.242
C -0.262 -1.458 -0.351
C -2.280 -0.897 1.239
C 3.549 0.238 -0.504
C 0.392 -0.615 -1.190
C -2.907 1.443 1.075
C -1.282 -0.666 0.283
H 3.432 -0.426 0.332
H -3.854 0.002 2.361
F -3.520 -2.333 2.633
H -1.561 -2.556 2.442
C 4.382 1.290 -0.612
O -0.125 0.656 -1.152
SMILES: Fc1cc(Sc2cc3c(C(F)F)cccc3o2)co1

16
C8H5FN2
H 2.588 -1.131 -0.105
N 1.726 1.278 -0.192
H 1.184 -3.173 0.110
F -0.517 3.891 -0.183
H -1.280 -2.974 0.257
C 0.904 0.203 -0.075
C -0.107 2.627 -0.143
C -1.026 1.620 -0.025
C 1.511 -1.079 -0.039
C 0.731 -2.193 0.080
H -2.084 1.828 0.035
N 1.217 2.481 -0.225
C -0.505 0.320 0.012
C -0.682 -2.078 0.165
H -2.367 -0.766 0.197
C -1.292 -0.855 0.132
SMILES: Fc1cc2ccccc2nn1

13
C6H2ClFN2O
C -1.595 0.609 -0.645
H -0.437 1.436 2.041
O -1.520 -0.106 -1.810
N 1.967 -0.693 0.888
C -0.381 -0.807 -1.814
C -0.483 0.358 0.106
Cl -0.053 -1.780 -3.144
H -2.471 1.216 -0.526
F 1.852 0.469 2.798
C 1.243 0.187 1.652
C 0.314 -0.565 -0.652
C 0.046 0.752 1.361
N 1.518 -1.074 -0.256
SMILES: Fc1cc2coc(Cl)c2nn1